**Geometry and vibrations (computed, gas phase, Å, at the energy minimum)**

CN(C)[C@H]1C(=O)OC[C@@H]1CF, C7H12FNO2:

23
CN(C)[C@H]1C(=O)OC[C@@H]1CF C7H12FNO2
O -0.8187 2.4660 0.6162
H -2.3942 0.9250 -0.6658
H 0.3699 -0.6551 3.1403
H -0.5808 2.0566 -2.0164
C -1.9400 -0.0249 -0.9691
C 0.4111 -0.8285 0.9463
H 1.7908 0.0759 2.3599
O 0.0225 1.1316 2.2045
H -2.4134 -0.3589 -1.8902
H 1.1812 -2.2480 -0.4616
C -0.2493 1.4575 0.9173
H -0.5454 -1.3489 1.0307
C 0.7242 -0.1242 2.2616
C 1.4440 -1.8358 0.5110
H -0.7252 0.7167 -3.1725
H 0.8411 1.0826 -2.4471
C -0.2311 1.0482 -2.2606
H 1.5521 -2.6415 1.2369
N -0.5060 0.0846 -1.2010
C 0.2631 0.3517 -0.0080
H -2.1465 -0.7706 -0.2031
F 2.6842 -1.2196 0.3886
H 1.2663 0.6596 -0.3177

Frequencies (harmonic, cm-1): 57, 82, 109, 153, 171, 217, 232, 235, 254, 280, 378, 394, 469, 527, 563, 622, 657, 716, 859, 910, 923, 952, 978, 1067, 1071, 1091, 1106, 1122, 1140, 1170, 1175, 1198, 1223, 1251, 1269, 1282, 1326, 1351, 1367, 1400, 1417, 1437, 1446, 1475, 1491, 1504, 1515, 1518, 1532, 1535, 1841, 3001, 3005, 3041, 3058, 3068, 3072, 3086, 3090, 3121, 3123, 3125, 3139
Zero-point energy: 508.3 kJ/mol
Entropy at 298.15 K (vibrations below 60 cm^-1 counted as 60): 432.4 J/(mol K)
Rotational constants (GHz): 1.396, 0.974, 0.713

O/N=C(/CCl)B(O)O, C2H5BClNO3:

13
O/N=C(/CCl)B(O)O C2H5BClNO3
C 0.0184 -1.7120 0.4950
H 1.2132 1.5784 2.1438
O 0.9966 0.7456 1.7188
Cl -1.3234 -1.8090 1.6772
H -0.2947 2.1439 -0.7979
H 0.9359 -1.8002 1.0668
O 0.1074 2.1749 0.0753
B 0.3557 0.9302 0.5377
H -0.0958 -2.5412 -0.1944
H -0.8750 0.4816 -2.9597
C -0.0491 -0.4015 -0.2273
N -0.4571 -0.5151 -1.4380
O -0.5320 0.7245 -2.0973

Frequencies (harmonic, cm-1): 53, 73, 127, 226, 290, 304, 379, 388, 433, 444, 582, 628, 662, 679, 718, 772, 909, 990, 1029, 1076, 1168, 1224, 1297, 1374, 1395, 1466, 1486, 1673, 3107, 3179, 3810, 3849, 3857
Zero-point energy: 237.1 kJ/mol
Entropy at 298.15 K (vibrations below 60 cm^-1 counted as 60): 387.5 J/(mol K)
Rotational constants (GHz): 2.204, 1.238, 0.893

O/N=C(\CCl)B(O)O, C2H5BClNO3:

13
O/N=C(\CCl)B(O)O C2H5BClNO3
C 0.0164 0.2005 0.0586
O -0.3777 -0.7331 -2.2898
N -0.5273 1.2882 -0.3559
O 0.7889 -2.0545 -0.7207
Cl -0.8900 -0.6170 2.4525
H -1.0520 2.9872 0.1747
B 0.1373 -0.9115 -1.0487
H 1.2487 -0.7669 1.5064
H 0.8115 0.9160 1.9247
H -0.7974 0.1291 -2.3608
O -0.6448 2.2517 0.6382
C 0.4763 -0.0076 1.4672
H 0.8101 -2.6820 -1.4464

Frequencies (harmonic, cm-1): 39, 64, 132, 171, 265, 302, 375, 414, 450, 526, 564, 594, 638, 675, 775, 784, 937, 983, 1026, 1047, 1148, 1222, 1302, 1367, 1448, 1462, 1490, 1663, 3116, 3186, 3824, 3838, 3859
Zero-point energy: 237.4 kJ/mol
Entropy at 298.15 K (vibrations below 60 cm^-1 counted as 60): 390.3 J/(mol K)
Rotational constants (GHz): 2.057, 1.267, 0.870

CC#CC/C(N)=N/O, C5H8N2O:

16
CC#CC/C(N)=N/O C5H8N2O
C -0.8549 0.9725 -0.3815
N 0.9942 2.0115 -1.4529
H -1.3767 1.6376 0.3095
O 2.3688 2.3384 -1.2888
C -1.1791 -1.5499 0.4305
C 0.5951 1.3651 -0.4196
C -1.0469 -0.4133 0.0496
H -1.8374 -2.9641 1.8494
H -1.9877 -3.4755 0.1683
N 1.3588 1.0876 0.6816
H -0.4039 -3.4429 0.9393
H 2.3494 1.1952 0.5438
C -1.3614 -2.9301 0.8715
H 1.0807 0.2687 1.1952
H -1.2700 1.1328 -1.3740
H 2.5708 2.7664 -2.1218

Frequencies (harmonic, cm-1): 21, 46, 80, 192, 239, 304, 309, 333, 370, 383, 445, 468, 549, 629, 690, 782, 910, 934, 968, 1057, 1059, 1140, 1166, 1227, 1328, 1352, 1421, 1444, 1469, 1493, 1494, 1631, 1740, 2320, 3049, 3051, 3120, 3125, 3126, 3573, 3688, 3867
Zero-point energy: 338.5 kJ/mol
Entropy at 298.15 K (vibrations below 60 cm^-1 counted as 60): 400.1 J/(mol K)
Rotational constants (GHz): 5.788, 0.853, 0.804

COC[N@]1C[C@H]1Br, C4H8BrNO:

15
COC[N@]1C[C@H]1Br C4H8BrNO
H -0.8910 -1.6675 2.3694
C -0.0296 -1.5990 1.7125
Br -0.9775 1.2617 -3.3560
O -0.2805 -0.5545 0.7983
H 0.8635 -1.3930 2.3093
H -0.5543 1.8728 0.4425
N 0.5725 0.6891 -1.0182
H -1.5462 0.2335 -1.1332
H 1.7126 -0.1593 0.4687
H 0.9541 -1.3011 -0.6725
H 0.1996 2.8045 -0.9626
C -0.7616 0.8808 -1.4920
C 0.8008 -0.3848 -0.0935
C -0.1683 1.8694 -0.5677
H 0.1059 -2.5527 1.1949

Frequencies (harmonic, cm-1): 65, 95, 160, 197, 229, 265, 339, 392, 572, 640, 817, 896, 984, 1004, 1065, 1105, 1126, 1144, 1149, 1191, 1198, 1230, 1266, 1306, 1359, 1422, 1482, 1496, 1502, 1515, 1528, 3000, 3005, 3047, 3061, 3134, 3147, 3208, 3237
Zero-point energy: 320.5 kJ/mol
Entropy at 298.15 K (vibrations below 60 cm^-1 counted as 60): 379.6 J/(mol K)
Rotational constants (GHz): 5.737, 0.674, 0.651

COC[N@]1C[C@@H]1Br, C4H8BrNO:

15
COC[N@]1C[C@@H]1Br C4H8BrNO
O 0.3648 0.5284 -1.5403
C 0.6314 -0.7164 -2.1612
Br 0.9088 2.2455 1.6852
H 1.4925 -0.1508 2.0841
C 0.6241 0.3437 1.6808
C -0.7506 -0.1597 1.8819
H -1.4723 -0.0972 -0.8529
H -0.9375 -1.0625 2.4454
N -0.0497 -0.3282 0.6060
H -0.8284 1.4545 -0.2381
H 1.3398 -0.5218 -2.9601
H -0.2846 -1.1393 -2.5838
C -0.5728 0.4309 -0.5193
H 1.0576 -1.4270 -1.4537
H -1.5231 0.5997 1.9258

Frequencies (harmonic, cm-1): 46, 105, 169, 185, 249, 316, 375, 460, 542, 607, 816, 903, 965, 988, 1044, 1105, 1109, 1125, 1158, 1184, 1197, 1237, 1279, 1331, 1335, 1424, 1477, 1497, 1506, 1514, 1522, 3006, 3013, 3072, 3092, 3111, 3152, 3206, 3214
Zero-point energy: 320.8 kJ/mol
Entropy at 298.15 K (vibrations below 60 cm^-1 counted as 60): 376.4 J/(mol K)
Rotational constants (GHz): 3.202, 0.998, 0.834